Proton affinities of CN(C)c1cccc(NCC2CC2)c1, calculated (gas phase, 298.15 K, ±0.03 eV)

ion formed,atom,proton affinity (eV)
C[NH+](C)c1cccc(NCC2CC2)c1,N,10.038
CN(C)c1cccc([NH2+]CC2CC2)c1,N,9.942